Effects of one substituent, calculated (gas phase, 298.15 K, from a machine-learned potential, ±2 kJ/mol)

**Bond dissociation enthalpy**

{"substituent": "amino", "molecule": "Nc1ccc2cc(C(F)(F)F)oc2c1", "product": "Nc1[c]cc2cc(C(F)(F)F)oc2c1 + [H]", "bond_dissociation_enthalpy_kj_per_mol": 477}
{"substituent": "hydroxymethyl", "molecule": "OCc1ccc2cc(C(F)(F)F)oc2c1", "product": "OCc1[c]cc2cc(C(F)(F)F)oc2c1 + [H]", "bond_dissociation_enthalpy_kj_per_mol": 475}
{"substituent": "nitro", "molecule": "O=[N+]([O-])c1ccc2cc(C(F)(F)F)oc2c1", "product": "O=[N+]([O-])c1[c]cc2cc(C(F)(F)F)oc2c1 + [H]", "bond_dissociation_enthalpy_kj_per_mol": 486}
{"substituent": "acetyl", "molecule": "CC(=O)c1ccc2cc(C(F)(F)F)oc2c1", "product": "CC(=O)c1[c]cc2cc(C(F)(F)F)oc2c1 + [H]", "bond_dissociation_enthalpy_kj_per_mol": 472}
{"substituent": "mercapto", "molecule": "FC(F)(F)c1cc2ccc(S)cc2o1", "product": "FC(F)(F)c1cc2c[c]c(S)cc2o1 + [H]", "bond_dissociation_enthalpy_kj_per_mol": 475}
{"substituent": "formyl", "molecule": "O=Cc1ccc2cc(C(F)(F)F)oc2c1", "product": "O=Cc1[c]cc2cc(C(F)(F)F)oc2c1 + [H]", "bond_dissociation_enthalpy_kj_per_mol": 478}
{"substituent": "trifluoromethyl", "molecule": "FC(F)(F)c1ccc2cc(C(F)(F)F)oc2c1", "product": "FC(F)(F)c1[c]cc2cc(C(F)(F)F)oc2c1 + [H]", "bond_dissociation_enthalpy_kj_per_mol": 480}
{"substituent": "acetamido", "molecule": "CC(=O)Nc1ccc2cc(C(F)(F)F)oc2c1", "product": "CC(=O)Nc1[c]cc2cc(C(F)(F)F)oc2c1 + [H]", "bond_dissociation_enthalpy_kj_per_mol": 475}
{"substituent": "aminomethyl", "molecule": "NCc1ccc2cc(C(F)(F)F)oc2c1", "product": "NCc1[c]cc2cc(C(F)(F)F)oc2c1 + [H]", "bond_dissociation_enthalpy_kj_per_mol": 473}
{"substituent": "dimethylamino", "molecule": "CN(C)c1ccc2cc(C(F)(F)F)oc2c1", "product": "CN(C)c1[c]cc2cc(C(F)(F)F)oc2c1 + [H]", "bond_dissociation_enthalpy_kj_per_mol": 467}
{"substituent": "methylsulfonyl", "molecule": "CS(=O)(=O)c1ccc2cc(C(F)(F)F)oc2c1", "product": "CS(=O)(=O)c1[c]cc2cc(C(F)(F)F)oc2c1 + [H]", "bond_dissociation_enthalpy_kj_per_mol": 482}
{"substituent": "bromo", "molecule": "FC(F)(F)c1cc2ccc(Br)cc2o1", "product": "FC(F)(F)c1cc2c[c]c(Br)cc2o1 + [H]", "bond_dissociation_enthalpy_kj_per_mol": 480}
{"substituent": "cyano", "molecule": "N#Cc1ccc2cc(C(F)(F)F)oc2c1", "product": "N#Cc1[c]cc2cc(C(F)(F)F)oc2c1 + [H]", "bond_dissociation_enthalpy_kj_per_mol": 482}
{"substituent": "carbamoyl", "molecule": "NC(=O)c1ccc2cc(C(F)(F)F)oc2c1", "product": "NC(=O)c1[c]cc2cc(C(F)(F)F)oc2c1 + [H]", "bond_dissociation_enthalpy_kj_per_mol": 467}
{"substituent": "methoxy", "molecule": "COc1ccc2cc(C(F)(F)F)oc2c1", "product": "COc1[c]cc2cc(C(F)(F)F)oc2c1 + [H]", "bond_dissociation_enthalpy_kj_per_mol": 477}
{"substituent": "isopropyl", "molecule": "CC(C)c1ccc2cc(C(F)(F)F)oc2c1", "product": "CC(C)c1[c]cc2cc(C(F)(F)F)oc2c1 + [H]", "bond_dissociation_enthalpy_kj_per_mol": 472}
{"substituent": "H", "molecule": "FC(F)(F)c1cc2ccccc2o1", "product": "FC(F)(F)c1cc2c[c]ccc2o1 + [H]", "bond_dissociation_enthalpy_kj_per_mol": 475}
{"substituent": "methylthio", "molecule": "CSc1ccc2cc(C(F)(F)F)oc2c1", "product": "CSc1[c]cc2cc(C(F)(F)F)oc2c1 + [H]", "bond_dissociation_enthalpy_kj_per_mol": 475}
{"substituent": "tert-butyl", "molecule": "CC(C)(C)c1ccc2cc(C(F)(F)F)oc2c1", "product": "CC(C)(C)c1[c]cc2cc(C(F)(F)F)oc2c1 + [H]", "bond_dissociation_enthalpy_kj_per_mol": 469}
{"substituent": "fluoro", "molecule": "Fc1ccc2cc(C(F)(F)F)oc2c1", "product": "Fc1[c]cc2cc(C(F)(F)F)oc2c1 + [H]", "bond_dissociation_enthalpy_kj_per_mol": 485}
{"substituent": "ethynyl", "molecule": "C#Cc1ccc2cc(C(F)(F)F)oc2c1", "product": "C#Cc1[c]cc2cc(C(F)(F)F)oc2c1 + [H]", "bond_dissociation_enthalpy_kj_per_mol": 480}
{"substituent": "carboxy", "molecule": "O=C(O)c1ccc2cc(C(F)(F)F)oc2c1", "product": "O=C(O)c1[c]cc2cc(C(F)(F)F)oc2c1 + [H]", "bond_dissociation_enthalpy_kj_per_mol": 480}
{"substituent": "chloro", "molecule": "FC(F)(F)c1cc2ccc(Cl)cc2o1", "product": "FC(F)(F)c1cc2c[c]c(Cl)cc2o1 + [H]", "bond_dissociation_enthalpy_kj_per_mol": 482}
{"substituent": "methyl", "molecule": "Cc1ccc2cc(C(F)(F)F)oc2c1", "product": "Cc1[c]cc2cc(C(F)(F)F)oc2c1 + [H]", "bond_dissociation_enthalpy_kj_per_mol": 474}
{"substituent": "ethyl", "molecule": "CCc1ccc2cc(C(F)(F)F)oc2c1", "product": "CCc1[c]cc2cc(C(F)(F)F)oc2c1 + [H]", "bond_dissociation_enthalpy_kj_per_mol": 474}
{"substituent": "methoxycarbonyl", "molecule": "COC(=O)c1ccc2cc(C(F)(F)F)oc2c1", "product": "COC(=O)c1[c]cc2cc(C(F)(F)F)oc2c1 + [H]", "bond_dissociation_enthalpy_kj_per_mol": 479}
{"substituent": "hydroxy", "molecule": "Oc1ccc2cc(C(F)(F)F)oc2c1", "product": "Oc1[c]cc2cc(C(F)(F)F)oc2c1 + [H]", "bond_dissociation_enthalpy_kj_per_mol": 477}
{"substituent": "cyclopropyl", "molecule": "FC(F)(F)c1cc2ccc(C3CC3)cc2o1", "product": "FC(F)(F)c1cc2c[c]c(C3CC3)cc2o1 + [H]", "bond_dissociation_enthalpy_kj_per_mol": 472}
{"substituent": "vinyl", "molecule": "C=Cc1ccc2cc(C(F)(F)F)oc2c1", "product": "C=Cc1[c]cc2cc(C(F)(F)F)oc2c1 + [H]", "bond_dissociation_enthalpy_kj_per_mol": 472}
{"substituent": "acetoxy", "molecule": "CC(=O)Oc1ccc2cc(C(F)(F)F)oc2c1", "product": "CC(=O)Oc1[c]cc2cc(C(F)(F)F)oc2c1 + [H]", "bond_dissociation_enthalpy_kj_per_mol": 479}

**Loss of water**

{"substituent": "acetamido", "molecule": "CC(=O)NC(O)CC=O", "product": "CC(=O)NC=CC=O + O", "reaction_enthalpy_kj_per_mol": 21}
{"substituent": "trifluoromethyl", "molecule": "O=CCC(O)C(F)(F)F", "product": "O=CC=CC(F)(F)F + O", "reaction_enthalpy_kj_per_mol": 50}
{"substituent": "4-aminophenyl", "molecule": "Nc1ccc(C(O)CC=O)cc1", "product": "Nc1ccc(C=CC=O)cc1 + O", "reaction_enthalpy_kj_per_mol": 17}
{"substituent": "isopropenyl", "molecule": "C=C(C)C(O)CC=O", "product": "C=C(C)C=CC=O + O", "reaction_enthalpy_kj_per_mol": 16}
{"substituent": "2-thienyl", "molecule": "O=CCC(O)c1cccs1", "product": "O=CC=Cc1cccs1 + O", "reaction_enthalpy_kj_per_mol": 16}
{"substituent": "propynyl", "molecule": "CC#CC(O)CC=O", "product": "CC#CC=CC=O + O", "reaction_enthalpy_kj_per_mol": 16}
{"substituent": "amino", "molecule": "NC(O)CC=O", "product": "NC=CC=O + O", "reaction_enthalpy_kj_per_mol": 9}
{"substituent": "4-methoxyphenyl", "molecule": "COc1ccc(C(O)CC=O)cc1", "product": "COc1ccc(C=CC=O)cc1 + O", "reaction_enthalpy_kj_per_mol": 20}
{"substituent": "phenyl", "molecule": "O=CCC(O)c1ccccc1", "product": "O=CC=Cc1ccccc1 + O", "reaction_enthalpy_kj_per_mol": 23}
{"substituent": "4-pyridyl", "molecule": "O=CCC(O)c1ccncc1", "product": "O=CC=Cc1ccncc1 + O", "reaction_enthalpy_kj_per_mol": 29}
{"substituent": "H", "molecule": "O=CCCO", "product": "C=CC=O + O", "reaction_enthalpy_kj_per_mol": 36}
{"substituent": "acetyl", "molecule": "CC(=O)C(O)CC=O", "product": "CC(=O)C=CC=O + O", "reaction_enthalpy_kj_per_mol": 41}
{"substituent": "ethynyl", "molecule": "C#CC(O)CC=O", "product": "C#CC=CC=O + O", "reaction_enthalpy_kj_per_mol": 19}

**Proton affinity**

{"substituent": "carbamoyl", "molecule": "CC(=O)Oc1csc(C(N)=O)n1", "product": "CC(=O)Oc1csc(C(N)=O)[nH+]1", "proton_affinity_kj_per_mol": 891}
{"substituent": "methoxy", "molecule": "COc1nc(OC(C)=O)cs1", "product": "COc1[nH+]c(OC(C)=O)cs1", "proton_affinity_kj_per_mol": 920}
{"substituent": "methoxycarbonyl", "molecule": "COC(=O)c1nc(OC(C)=O)cs1", "product": "COC(=O)c1[nH+]c(OC(C)=O)cs1", "proton_affinity_kj_per_mol": 915}
{"substituent": "mercapto", "molecule": "CC(=O)Oc1csc(S)n1", "product": "CC(=O)Oc1csc(S)[nH+]1", "proton_affinity_kj_per_mol": 910}
{"substituent": "formyl", "molecule": "CC(=O)Oc1csc(C=O)n1", "product": "CC(=O)Oc1csc(C=O)[nH+]1", "proton_affinity_kj_per_mol": 883}
{"substituent": "fluoro", "molecule": "CC(=O)Oc1csc(F)n1", "product": "CC(=O)Oc1csc(F)[nH+]1", "proton_affinity_kj_per_mol": 869}
{"substituent": "tert-butyl", "molecule": "CC(=O)Oc1csc(C(C)(C)C)n1", "product": "CC(=O)Oc1csc(C(C)(C)C)[nH+]1", "proton_affinity_kj_per_mol": 942}
{"substituent": "trifluoromethyl", "molecule": "CC(=O)Oc1csc(C(F)(F)F)n1", "product": "CC(=O)Oc1csc(C(F)(F)F)[nH+]1", "proton_affinity_kj_per_mol": 870}
{"substituent": "carboxy", "molecule": "CC(=O)Oc1csc(C(=O)O)n1", "product": "CC(=O)Oc1csc(C(=O)O)[nH+]1", "proton_affinity_kj_per_mol": 894}
{"substituent": "acetyl", "molecule": "CC(=O)Oc1csc(C(C)=O)n1", "product": "CC(=O)Oc1csc(C(C)=O)[nH+]1", "proton_affinity_kj_per_mol": 899}
{"substituent": "dimethylamino", "molecule": "CC(=O)Oc1csc(N(C)C)n1", "product": "CC(=O)Oc1csc(N(C)C)[nH+]1", "proton_affinity_kj_per_mol": 961}
{"substituent": "cyano", "molecule": "CC(=O)Oc1csc(C#N)n1", "product": "CC(=O)Oc1csc(C#N)[nH+]1", "proton_affinity_kj_per_mol": 858}
{"substituent": "ethyl", "molecule": "CCc1nc(OC(C)=O)cs1", "product": "CCc1[nH+]c(OC(C)=O)cs1", "proton_affinity_kj_per_mol": 932}
{"substituent": "phenyl", "molecule": "CC(=O)Oc1csc(-c2ccccc2)n1", "product": "CC(=O)Oc1csc(-c2ccccc2)[nH+]1", "proton_affinity_kj_per_mol": 937}
{"substituent": "isopropyl", "molecule": "CC(=O)Oc1csc(C(C)C)n1", "product": "CC(=O)Oc1csc(C(C)C)[nH+]1", "proton_affinity_kj_per_mol": 937}
{"substituent": "methylthio", "molecule": "CSc1nc(OC(C)=O)cs1", "product": "CSc1[nH+]c(OC(C)=O)cs1", "proton_affinity_kj_per_mol": 928}
{"substituent": "benzyl", "molecule": "CC(=O)Oc1csc(Cc2ccccc2)n1", "product": "CC(=O)Oc1csc(Cc2ccccc2)[nH+]1", "proton_affinity_kj_per_mol": 945}
{"substituent": "nitro", "molecule": "CC(=O)Oc1csc([N+](=O)[O-])n1", "product": "CC(=O)Oc1csc([N+](=O)[O-])[nH+]1", "proton_affinity_kj_per_mol": 851}
{"substituent": "hydroxymethyl", "molecule": "CC(=O)Oc1csc(CO)n1", "product": "CC(=O)Oc1csc(CO)[nH+]1", "proton_affinity_kj_per_mol": 926}
{"substituent": "methylsulfonyl", "molecule": "CC(=O)Oc1csc(S(C)(=O)=O)n1", "product": "CC(=O)Oc1csc(S(C)(=O)=O)[nH+]1", "proton_affinity_kj_per_mol": 881}
{"substituent": "amino", "molecule": "CC(=O)Oc1csc(N)n1", "product": "CC(=O)Oc1csc(N)[nH+]1", "proton_affinity_kj_per_mol": 934}
{"substituent": "ethynyl", "molecule": "C#Cc1nc(OC(C)=O)cs1", "product": "C#Cc1[nH+]c(OC(C)=O)cs1", "proton_affinity_kj_per_mol": 913}
{"substituent": "H", "molecule": "CC(=O)Oc1cscn1", "product": "CC(=O)Oc1csc[nH+]1", "proton_affinity_kj_per_mol": 909}
{"substituent": "hydroxy", "molecule": "CC(=O)Oc1csc(O)n1", "product": "CC(=O)Oc1csc(O)[nH+]1", "proton_affinity_kj_per_mol": 898}
{"substituent": "bromo", "molecule": "CC(=O)Oc1csc(Br)n1", "product": "CC(=O)Oc1csc(Br)[nH+]1", "proton_affinity_kj_per_mol": 895}
{"substituent": "acetamido", "molecule": "CC(=O)Nc1nc(OC(C)=O)cs1", "product": "CC(=O)Nc1[nH+]c(OC(C)=O)cs1", "proton_affinity_kj_per_mol": 929}
{"substituent": "acetoxy", "molecule": "CC(=O)Oc1csc(OC(C)=O)n1", "product": "CC(=O)Oc1csc(OC(C)=O)[nH+]1", "proton_affinity_kj_per_mol": 924}
{"substituent": "vinyl", "molecule": "C=Cc1nc(OC(C)=O)cs1", "product": "C=Cc1[nH+]c(OC(C)=O)cs1", "proton_affinity_kj_per_mol": 925}
{"substituent": "cyclopropyl", "molecule": "CC(=O)Oc1csc(C2CC2)n1", "product": "CC(=O)Oc1csc(C2CC2)[nH+]1", "proton_affinity_kj_per_mol": 935}
{"substituent": "chloro", "molecule": "CC(=O)Oc1csc(Cl)n1", "product": "CC(=O)Oc1csc(Cl)[nH+]1", "proton_affinity_kj_per_mol": 889}
{"substituent": "methyl", "molecule": "CC(=O)Oc1csc(C)n1", "product": "CC(=O)Oc1csc(C)[nH+]1", "proton_affinity_kj_per_mol": 929}
{"substituent": "aminomethyl", "molecule": "CC(=O)Oc1csc(CN)n1", "product": "CC(=O)Oc1csc(CN)[nH+]1", "proton_affinity_kj_per_mol": 944}